Computed reaction enthalpies from bond strengths (isolated molecules, 298.15 K, bond dissociation enthalpies in kcal/mol, ±0.6 kcal/mol):

C#CCC=CC(OC=C)N(C)C + C → CN(C)C + C#CCC=CCOC=C: ΔH 10.0 kcal/mol
  broken: N-C in C#CCC=CC(OC=C)N(C)C 67.4, C-H in C 104.7
  formed: N-C in CN(C)C 78.8, C-H in C#CCC=CCOC=C 83.3

CC(C)c1ccc2nc(C(N)=O)[nH]c2c1 + N → CC(C)N + NC(=O)c1nc2ccccc2[nH]1: ΔH 9.3 kcal/mol
  broken: C-C in CC(C)c1ccc2nc(C(N)=O)[nH]c2c1 101.2, N-H in N 107.2
  formed: C-N in CC(C)N 85.9, C-H in NC(=O)c1nc2ccccc2[nH]1 113.2